**Geometry of C=C[C@H](OC(=O)Cc1ccc(C)cc1)SC, C13H16O2S, calculated (gas phase, Å, at the energy minimum)**

Rotational constants (GHz): 0.714, 0.332, 0.299

32
C13H16O2S
H -2.60 -2.31 -1.44
H -0.12 -0.60 1.07
C -0.07 2.58 0.79
H -0.54 1.39 -3.15
C 0.35 1.26 -1.18
H 2.29 0.35 -1.27
H 2.25 3.81 2.42
C 1.63 0.99 -0.70
C -0.14 0.64 -2.47
S -2.36 -1.39 0.69
H 3.04 1.29 0.88
H 0.67 0.11 -2.97
C -0.50 2.06 -0.43
H 0.82 3.17 3.22
O -2.40 -0.21 -2.46
C 1.67 2.91 2.59
O -0.76 -1.37 -1.45
C -0.82 -1.22 1.62
H -0.39 -2.19 1.84
H -0.75 3.20 1.37
H -1.79 -4.25 -0.07
C -1.10 -3.52 -0.50
H 0.88 -3.11 -1.08
C 2.05 1.51 0.52
C 0.18 -3.82 -0.67
H 2.30 2.21 3.13
C 1.20 2.32 1.28
H -1.50 2.26 -0.78
C -1.25 -0.34 -2.16
H -1.09 -0.72 2.55
H 0.56 -4.80 -0.41
C -1.72 -2.20 -0.80